# Electron affinities of radicals (computed, gas phase, 298.15 K, from a machine-learned potential, ±2 kJ/mol)

| radical | anion | electron affinity (kJ/mol) |
| --- | --- | --- |
| COC(=O)[CH]COC=O | COC(=O)[CH-]COC=O | 217.1 |
| [CH2]S(=O)(=O)CCOC=O | [CH2-]S(=O)(=O)CCOC=O | 240.8 |